Deprotonation enthalpies, computed (gas phase, 298.15 K, ±0.5 kcal/mol)

**c1[nH]nc2c1CCNC2**

ion formed: atom; deprotonation enthalpy (kcal/mol)
c1[n-]nc2c1CCNC2: N; 353.4
c1[nH]nc2c1CC[N-]C2: N; 387.6

**c1[nH]nc2c1CCS2**

c1[n-]nc2c1CCS2: N; 350.0

**c1[nH]nc2c1CSC1CCCCC21**

c1[n-]nc2c1CSC1CCCCC21: N; 349.4

**c1[nH]nc2c1OCNC2**

c1[n-]nc2c1OCNC2: N; 352.3